Electron affinities of radicals, computed (gas phase, 298.15 K, machine-learned potential, ±2 kJ/mol)

radical           anion              electron affinity (kJ/mol)
O=CN1CCC[N]C1     O=CN1CCC[N-]C1     149
[O]N(C=O)c1nccs1  O=CN([O-])c1nccs1  232